Conformers, calculated (gas phase, atoms numbered as in the SMILES, hydrogens last, ±0.1 kcal/mol)

CC(=O)N[C@H]1CC[C@@H](C(F)F)C1=O

conformer	shape	ΔE (kcal/mol)
1	C1-C2-N4-C5 174°; C2-N4-C5-C6 78°; C7-C8-C9-F10 49°	0.00
2	C1-C2-N4-C5 172°; C2-N4-C5-C6 80°; C7-C8-C9-F10 50°	0.19
3	C1-C2-N4-C5 -173°; C2-N4-C5-C6 -70°; C7-C8-C9-F10 -177°	1.84
4	C1-C2-N4-C5 173°; C2-N4-C5-C6 77°; C7-C8-C9-F10 -178°	2.59
5	C1-C2-N4-C5 173°; C2-N4-C5-C6 76°; C7-C8-C9-F10 -67°	2.97

CS[C@H](CC(N)=O)OC(C)=O

conformer	shape	ΔE (kcal/mol)
1	C1-S2-C3-C4 -124°; S2-C3-C4-C5 68°; C3-C4-C5-N6 -144°; C4-C5-N6-H18 175°; S2-C3-O8-C9 -77°	0.00
2	C1-S2-C3-C4 -132°; S2-C3-C4-C5 81°; C3-C4-C5-N6 -55°; C4-C5-N6-H18 -5°; S2-C3-O8-C9 -78°	1.07
3	C1-S2-C3-C4 -177°; S2-C3-C4-C5 -81°; C3-C4-C5-N6 89°; C4-C5-N6-H18 -19°; S2-C3-O8-C9 -165°	1.63
4	C1-S2-C3-C4 -168°; S2-C3-C4-C5 -54°; C3-C4-C5-N6 -41°; C4-C5-N6-H18 172°; S2-C3-O8-C9 -152°	1.63
5	C1-S2-C3-C4 -164°; S2-C3-C4-C5 71°; C3-C4-C5-N6 -139°; C4-C5-N6-H18 175°; S2-C3-O8-C9 -158°	1.93

COCC[C@](N)(O)c1cccs1

conformer	shape	ΔE (kcal/mol)
1	C1-O2-C3-C4 173°; O2-C3-C4-C5 -61°; C3-C4-C5-N6 -172°; C4-C5-N6-H20 -64°; C4-C5-O7-H22 -38°; hydrogen bond O7-H···O2 1.89 Å	0.00
2	C1-O2-C3-C4 171°; O2-C3-C4-C5 -61°; C3-C4-C5-N6 -174°; C4-C5-N6-H20 179°; C4-C5-O7-H22 -35°; hydrogen bond O7-H···O2 1.87 Å	0.09
3	C1-O2-C3-C4 179°; O2-C3-C4-C5 56°; C3-C4-C5-N6 53°; C4-C5-N6-H20 176°; C4-C5-O7-H22 42°; hydrogen bond O7-H···O2 1.94 Å	1.26
4	C1-O2-C3-C4 -173°; O2-C3-C4-C5 61°; C3-C4-C5-N6 53°; C4-C5-N6-H20 -178°; C4-C5-O7-H22 42°; hydrogen bond O7-H···O2 1.88 Å	2.69
5	C1-O2-C3-C4 -178°; O2-C3-C4-C5 60°; C3-C4-C5-N6 -73°; C4-C5-N6-H20 52°; C4-C5-O7-H22 175°; hydrogen bond N6-H···O2 2.18 Å	3.33